# Computed effects of one substituent (gas phase, 298.15 K, ±0.6 kcal/mol)

## Bond dissociation enthalpy

substituent,molecule,product,bond dissociation enthalpy (kcal/mol)
hydroxymethyl,O=C(NC(CO)C1CC1)c1ccccc1,O=C(NC(CO)C1CC1)c1[c]cccc1 + [H],110.6
cyclopropyl,O=C(NC(C1CC1)C1CC1)c1ccccc1,O=C(NC(C1CC1)C1CC1)c1[c]cccc1 + [H],110.5
chloro,O=C(NC(Cl)C1CC1)c1ccccc1,O=C(NC(Cl)C1CC1)c1[c]cccc1 + [H],110.5
isopropyl,CC(C)C(NC(=O)c1ccccc1)C1CC1,CC(C)C(NC(=O)c1[c]cccc1)C1CC1 + [H],110.6
bromo,O=C(NC(Br)C1CC1)c1ccccc1,O=C(NC(Br)C1CC1)c1[c]cccc1 + [H],111.0

substituent,molecule,product,bond dissociation enthalpy (kcal/mol)
allyl,C#CCC(=O)OCCC=C,C#CCC([O])=O + [CH2]CC=C,90.3
trifluoromethyl,C#CCC(=O)OCC(F)(F)F,C#CCC([O])=O + [CH2]C(F)(F)F,87.8
ethynyl,C#CCOC(=O)CC#C,C#C[CH2] + C#CCC([O])=O,74.7
acetyl,C#CCC(=O)OCC(C)=O,C#CCC([O])=O + [CH2]C(C)=O,82.5
dimethylamino,C#CCC(=O)OCN(C)C,C#CCC([O])=O + [CH2]N(C)C,85.7

## Oxime formation with NO

substituent,molecule,product,reaction enthalpy (kcal/mol)
trimethylsilyl,C[Si](C)(C)CC(C=O)CC#N,C[Si](C)(C)CC(C=NO)CC#N + O,-13.7
trifluoromethoxy,N#CCC(C=O)COC(F)(F)F,N#CCC(C=NO)COC(F)(F)F + O,-13.3
dihydroxyboryl,N#CCC(C=O)CB(O)O,N#CCC(C=NO)CB(O)O + O,-12.8
H,CC(C=O)CC#N,CC(C=NO)CC#N + O,-13.0
4-(trifluoromethyl)phenyl,N#CCC(C=O)Cc1ccc(C(F)(F)F)cc1,N#CCC(C=NO)Cc1ccc(C(F)(F)F)cc1 + O,-13.6